**Isomers of C5H15NOSi, computed (gas phase, 298.15 K, ±0.4 kcal/mol)**

isomer,relative enthalpy (kcal/mol)
C[C@](N)(O)[Si](C)(C)C,0.0
CC(C)C[C@](N)(O)[SiH3],31.8